Conformers, calculated (isolated molecules, atoms numbered as in the SMILES, hydrogens last, ±0.1 kcal/mol):

OCC[C@@H]1CC[C@@H](F)C1

| conformer | shape | energy above the lowest (kcal/mol) |
| --- | --- | --- |
| 1 | H10-O1-C2-C3 -180°; O1-C2-C3-C4 -60°; C2-C3-C4-C5 -60° | 0.00 |
| 2 | H10-O1-C2-C3 180°; O1-C2-C3-C4 -179°; C2-C3-C4-C5 -65° | 0.14 |
| 3 | H10-O1-C2-C3 62°; O1-C2-C3-C4 -179°; C2-C3-C4-C5 -64° | 0.17 |
| 4 | H10-O1-C2-C3 65°; O1-C2-C3-C4 -64°; C2-C3-C4-C5 -61° | 0.19 |
| 5 | H10-O1-C2-C3 -179°; O1-C2-C3-C4 -70°; C2-C3-C4-C5 -174° | 0.28 |

OCC[C@@H]1CC[C@@H](F)CCN1

| conformer | shape | energy above the lowest (kcal/mol) |
| --- | --- | --- |
| 1 | H12-O1-C2-C3 47°; O1-C2-C3-C4 -68°; C2-C3-C4-C5 -172°; hydrogen bond O1-H···N11 1.97 Å | 0.00 |
| 2 | H12-O1-C2-C3 -179°; O1-C2-C3-C4 -65°; C2-C3-C4-C5 -162°; hydrogen bond N11-H···O1 2.14 Å | 0.56 |
| 3 | H12-O1-C2-C3 -175°; O1-C2-C3-C4 64°; C2-C3-C4-C5 -173° | 0.92 |
| 4 | H12-O1-C2-C3 -64°; O1-C2-C3-C4 -54°; C2-C3-C4-C5 -56° | 2.02 |
| 5 | H12-O1-C2-C3 -178°; O1-C2-C3-C4 -171°; C2-C3-C4-C5 -60° | 2.24 |

OCC[C@@H]1CC[C@H](F)CCN1

| conformer | shape | energy above the lowest (kcal/mol) |
| --- | --- | --- |
| 1 | H12-O1-C2-C3 -179°; O1-C2-C3-C4 -69°; C2-C3-C4-C5 -163°; hydrogen bond N11-H···O1 2.11 Å | 0.00 |
| 2 | H12-O1-C2-C3 -178°; O1-C2-C3-C4 -64°; C2-C3-C4-C5 -74° | 1.11 |
| 3 | H12-O1-C2-C3 68°; O1-C2-C3-C4 66°; C2-C3-C4-C5 -165° | 1.51 |
| 4 | H12-O1-C2-C3 -177°; O1-C2-C3-C4 177°; C2-C3-C4-C5 59° | 1.75 |
| 5 | H12-O1-C2-C3 176°; O1-C2-C3-C4 -79°; C2-C3-C4-C5 59° | 1.83 |